## Calculated isomers (gas phase, 298.15 K)

### C17H23NOS2 (±4 kJ/mol)

{"isomer": "c1ccc(CS[C@H]2C[C@]34SCNC[C@H]3CC[C@@H]4CO2)cc1", "delta_h_relative_to_the_lowest_isomer_listed_kj_per_mol": 12}
{"isomer": "c1ccc2c(c1)CCC[C@H]2S[C@H]1CCS[C@@H]2CCO[C@@H]2N1", "delta_h_relative_to_the_lowest_isomer_listed_kj_per_mol": 0}

### C6H10O4S (±0.9 kJ/mol)

{"isomer": "C[C@H]1COC(=O)[C@H]1S(C)(=O)=O", "delta_h_relative_to_the_lowest_isomer_listed_kj_per_mol": 7}
{"isomer": "C[C@H]1COC(=O)[C@@H]1S(C)(=O)=O", "delta_h_relative_to_the_lowest_isomer_listed_kj_per_mol": 0}

### C9H16O2 (±0.9 kJ/mol)

{"isomer": "CC(C)[C@H]1CC[C@H]1CC(=O)O", "delta_h_relative_to_the_lowest_isomer_listed_kj_per_mol": 7}
{"isomer": "CC(C)[C@H]1CC[C@@H]1CC(=O)O", "delta_h_relative_to_the_lowest_isomer_listed_kj_per_mol": 0}

### C5H6 (±1 kJ/mol)

{"isomer": "C=CC1C=C1", "delta_h_relative_to_the_lowest_isomer_listed_kj_per_mol": 217}
{"isomer": "C=CC1=CC1", "delta_h_relative_to_the_lowest_isomer_listed_kj_per_mol": 200}
{"isomer": "C1=C[C@@H]2C[C@H]12", "delta_h_relative_to_the_lowest_isomer_listed_kj_per_mol": 196}
{"isomer": "cyclopentadiene (C1=CCC=C1)", "delta_h_relative_to_the_lowest_isomer_listed_kj_per_mol": 0}

### C7H14N2O2S (±0.9 kJ/mol)

{"isomer": "C=C[C@H](N/C=C/CN)S(C)(=O)=O", "delta_h_relative_to_the_lowest_isomer_listed_kj_per_mol": 3}
{"isomer": "C=C[C@H](N/C=C\\CN)S(C)(=O)=O", "delta_h_relative_to_the_lowest_isomer_listed_kj_per_mol": 0}

### C11H11NO3 (±1 kJ/mol)

{"isomer": "O=[N+]([O-])/C(=C\\Oc1ccccc1)C1CC1", "delta_h_relative_to_the_lowest_isomer_listed_kj_per_mol": 16}
{"isomer": "O=[N+]([O-])/C(=C/Oc1ccccc1)C1CC1", "delta_h_relative_to_the_lowest_isomer_listed_kj_per_mol": 0}

### C9H17NO2 (±0.9 kJ/mol)

{"isomer": "C=CO[C@H](/C=C\\N(C)C)COC", "delta_h_relative_to_the_lowest_isomer_listed_kj_per_mol": 17}
{"isomer": "C=CO[C@H](/C=C/N(C)C)COC", "delta_h_relative_to_the_lowest_isomer_listed_kj_per_mol": 0}

### C6H12NO2P (±0.8 kJ/mol)

{"isomer": "CP(C)/C=C\\C(=O)OCN", "delta_h_relative_to_the_lowest_isomer_listed_kj_per_mol": 6}
{"isomer": "CP(C)/C=C/C(=O)OCN", "delta_h_relative_to_the_lowest_isomer_listed_kj_per_mol": 0}